Tautomeric equilibria (computed, isolated molecules, 298.15 K, from a machine-learned potential, ±1.7 kJ/mol)

tautomer A,tautomer B,ΔH (A to B) (kJ/mol),ΔG (A to B) (kJ/mol)
C=CC1=C(O)OC(N)C1,C=CC1CC(N)OC1=O,-73,-71
C#CCC=CC=C(O)O,C#CCC=CCC(=O)O,-84,-83
C#CC(C)CN=C(C)O,C#CC(C)CNC(C)=O,-57,-58
C#CC(C)CNC(=C)O,C#CC(C)CNC(C)=O,-109,-114
OC=C1CCNCC1,O=CC1CCNCC1,-33,-33